## Computed bond lengths and angles (gas phase, atoms numbered as in the SMILES, hydrogens last)

### CC(C)(C)[C@@H]1C[C@@H](O)CO1

bond: length (Å)
C1-C2: 1.527
C2-C3: 1.528
C2-C4: 1.526
C2-C5: 1.533
C5-C6: 1.536
C6-C7: 1.525
C7-O8: 1.418
C7-C9: 1.514
C9-O10: 1.424
O10-C5: 1.443

angle: value (degrees)
C1-C2-C3: 109.4
C1-C2-C4: 110.3
C1-C2-C5: 108.6
C3-C2-C4: 108.9
C3-C2-C5: 108.1
C4-C2-C5: 111.5
C2-C5-C6: 116.5
C2-C5-O10: 110.8
C6-C5-O10: 105.8
C5-C6-C7: 102.9
C6-C7-O8: 112.0
C6-C7-C9: 100.4
O8-C7-C9: 111.3
C7-C9-O10: 103.8

### C=Cc1cccc(OCC2CC2)c1

bond: length (Å)
C1=C2: 1.337
C2-C3: 1.468
C3:C4: 1.392
C4:C5: 1.394
C5:C6: 1.381
C6:C7: 1.400
C7-O8: 1.359
O8-C9: 1.420
C9-C10: 1.492
C10-C11: 1.499
C11-C12: 1.503
C7:C13: 1.388
C13:C3: 1.403
C12-C10: 1.502

angle: value (degrees)
C1-C2-C3: 126.9
C2-C3-C4: 118.7
C2-C3-C13: 122.1
C4-C3-C13: 119.3
C3-C4-C5: 120.3
C4-C5-C6: 120.5
C5-C6-C7: 119.6
C6-C7-O8: 115.3
C6-C7-C13: 120.3
O8-C7-C13: 124.3
C7-O8-C9: 117.3
O8-C9-C10: 108.1
C9-C10-C11: 118.9
C9-C10-C12: 117.9

### O=C[C@H]1C=C[C@@H](CC(=O)O)C=C1

bond: length (Å)
O1=C2: 1.204
C2-C3: 1.522
C3-C4: 1.502
C4=C5: 1.333
C5-C6: 1.501
C6-C7: 1.532
C7-C8: 1.504
C8=O9: 1.203
C8-O10: 1.348
C6-C11: 1.499
C11=C12: 1.333
C12-C3: 1.501

angle: value (degrees)
O1-C2-C3: 124.7
C2-C3-C4: 108.1
C2-C3-C12: 108.5
C4-C3-C12: 112.1
C3-C4-C5: 123.5
C4-C5-C6: 123.7
C5-C6-C7: 111.4
C5-C6-C11: 111.9
C7-C6-C11: 109.9
C6-C7-C8: 112.9
C7-C8-O9: 125.9
C7-C8-O10: 111.5
O9-C8-O10: 122.6
C6-C11-C12: 124.0

### O=C[C@H]1C=C[C@H](CC(=O)O)C=C1

bond: length (Å)
O1=C2: 1.205
C2-C3: 1.521
C3-C4: 1.501
C4=C5: 1.333
C5-C6: 1.500
C6-C7: 1.531
C7-C8: 1.503
C8=O9: 1.203
C8-O10: 1.348
C6-C11: 1.499
C11=C12: 1.333
C12-C3: 1.501

angle: value (degrees)
O1-C2-C3: 124.5
C2-C3-C4: 108.3
C2-C3-C12: 108.3
C4-C3-C12: 112.1
C3-C4-C5: 123.8
C4-C5-C6: 124.0
C5-C6-C7: 110.9
C5-C6-C11: 111.9
C7-C6-C11: 109.5
C6-C7-C8: 113.2
C7-C8-O9: 126.0
C7-C8-O10: 111.4
O9-C8-O10: 122.6
C6-C11-C12: 124.3

### CP(C)C(=O)CC(=O)Cl

bond: length (Å)
C1-P2: 1.827
P2-C3: 1.840
P2-C4: 1.852
C4=O5: 1.210
C4-C6: 1.536
C6-C7: 1.503
C7=O8: 1.187
C7-Cl9: 1.776

angle: value (degrees)
C1-P2-C3: 102.0
C1-P2-C4: 98.1
C3-P2-C4: 99.4
P2-C4-O5: 122.4
P2-C4-C6: 117.7
O5-C4-C6: 119.9
C4-C6-C7: 112.3
C6-C7-O8: 126.8
C6-C7-Cl9: 112.1
O8-C7-Cl9: 121.1

### FC(F)/C=C/c1cccc(OC(F)(F)F)c1

bond: length (Å)
F1-C2: 1.362
C2-F3: 1.362
C2-C4: 1.484
C4=C5: 1.335
C5-C6: 1.467
C6:C7: 1.393
C7:C8: 1.391
C8:C9: 1.385
C9:C10: 1.391
C10-O11: 1.390
O11-C12: 1.347
C12-F13: 1.318
C12-F14: 1.334
C12-F15: 1.332
C10:C16: 1.382
C16:C6: 1.401

angle: value (degrees)
F1-C2-F3: 106.3
F1-C2-C4: 110.2
F3-C2-C4: 110.3
C2-C4-C5: 121.2
C4-C5-C6: 126.7
C5-C6-C7: 118.8
C5-C6-C16: 121.7
C7-C6-C16: 119.5
C6-C7-C8: 120.5
C7-C8-C9: 120.3
C8-C9-C10: 119.0
C9-C10-O11: 113.8
C9-C10-C16: 121.7
O11-C10-C16: 124.6